Computed enthalpies of isomers (isolated molecules, 298.15 K):

C8H14N2O3 (±0.2 kcal/mol):

| isomer | relative enthalpy (kcal/mol) |
| --- | --- |
| CC(=O)N[C@H]1CCCC[C@@H]1[N+](=O)[O-] | 0.0 |
| CC(=O)N[C@H]1CCCC[C@H]1[N+](=O)[O-] | 0.0 |

C10H10FN (±0.5 kcal/mol):

| isomer | relative enthalpy (kcal/mol) |
| --- | --- |
| Cc1ccc(/N=C/C=C/F)cc1 | 4.6 |
| C=C/C=N/Cc1ccc(F)cc1 | 8.5 |
| F/C=C/C=N/Cc1ccccc1 | 10.1 |
| N/C=C/C=C/c1ccc(F)cc1 | 0.0 |
| Nc1ccc(/C=C/C=C\F)cc1 | 0.9 |

C10H15FN2O (±0.6 kcal/mol):

| isomer | relative enthalpy (kcal/mol) |
| --- | --- |
| CCOc1cc(NCF)ccc1NC | 7.8 |
| CN(C)[C@](N)(O)Cc1ccc(F)cc1 | 0.0 |
| NC(=O)[C@H]1CC[C@@H]1/C=N/[C@@H]1C[C@@H](F)C1 | 24.5 |
| CC(=O)N[C@H]1CCNCC[C@H]1C#CF | 49.7 |

C15H11N (±0.3 kcal/mol):

| isomer | relative enthalpy (kcal/mol) |
| --- | --- |
| N#Cc1ccc([C@H]2C=CC3=CC=C[C@@H]32)cc1 | 0.0 |
| N#Cc1ccc([C@H]2C=CC3=CC=C[C@H]32)cc1 | 0.1 |